Computed bonds broken and formed (isolated molecules, 298.15 K, bond dissociation enthalpies in kcal/mol, ±0.5 kcal/mol):

CC(=O)OCC1CC1 + O → CC(=O)OO + CC1CC1; broken O-C in CC(=O)OCC1CC1 86.5, O-H in O 118.6; formed O-O in CC(=O)OO 45.8, C-H in CC1CC1 98.5; ΔH 205.1 - 144.3 = 60.8 kcal/mol

CC#CC(O)(O)CCF + Br → CC#CBr + OC(O)CCF; broken C-C in CC#CC(O)(O)CCF 117.3, Br-H in Br 87.2; formed C-Br in CC#CBr 95.5, C-H in OC(O)CCF 94.9; ΔH 204.5 - 190.4 = 14.1 kcal/mol

CCC(N)CC(C)=O + OO → O + CCC(N)(O)CC(C)=O; broken H-C in CCC(N)CC(C)=O 91.4, O-O in OO 50.1; formed H-O in O 118.6, C-O in CCC(N)(O)CC(C)=O 95.6; ΔH 141.5 - 214.2 = -72.7 kcal/mol

COCC(=O)CC(=O)O + C → CC(=O)O + COCC(C)=O; broken C-C in COCC(=O)CC(=O)O 85.4, C-H in C 104.7; formed C-C in CC(=O)O 93.8, C-H in COCC(C)=O 95.6; ΔH 190.1 - 189.4 = 0.7 kcal/mol

N#Cc1cscc1Cl + C → CC#N + Clc1ccsc1; broken C-C in N#Cc1cscc1Cl 135.9, C-H in C 104.7; formed C-C in CC#N 122.3, C-H in Clc1ccsc1 117.1; ΔH 240.6 - 239.4 = 1.2 kcal/mol

C#CCC(=O)CS + Cl → C#CCC(=O)Cl + CS; broken C-C in C#CCC(=O)CS 78.2, Cl-H in Cl 103.0; formed C-Cl in C#CCC(=O)Cl 83.7, C-H in CS 94.8; ΔH 181.2 - 178.5 = 2.7 kcal/mol